**Electron affinities of radicals, calculated (isolated molecules, 298.15 K, machine-learned potential, ±2 kJ/mol)**

radical            anion               electron affinity (kJ/mol)
O=CCC=CC(=O)[CH]F  O=CCC=CC(=O)[CH-]F  214.5
O=C[CH]C=CC(=O)CF  O=C[CH-]C=CC(=O)CF  270.9